**Deprotonation enthalpy by substituent, computed (gas phase, 298.15 K, from a machine-learned potential, ±0.6 kcal/mol)**

substituent: molecule, product, deprotonation enthalpy (kcal/mol)
- nitro: O=[N+]([O-])CCCCCCc1ccccc1, O=[N+]([O-])[CH-]CCCCCc1ccccc1, 349.1
- formyl: O=CCCCCCCc1ccccc1, O=C[CH-]CCCCCc1ccccc1, 362.1
- acetyl: CC(=O)CCCCCCc1ccccc1, CC(=O)[CH-]CCCCCc1ccccc1, 362.3
- methylsulfonyl: CS(=O)(=O)CCCCCCc1ccccc1, CS(=O)(=O)[CH-]CCCCCc1ccccc1, 363.7
- carboxy: O=C(O)CCCCCCc1ccccc1, O=C(O)[CH-]CCCCCc1ccccc1, 363.9
- methoxycarbonyl: COC(=O)CCCCCCc1ccccc1, COC(=O)[CH-]CCCCCc1ccccc1, 371.4
- cyano: N#CCCCCCCc1ccccc1, N#C[CH-]CCCCCc1ccccc1, 372.8
- carbamoyl: NC(=O)CCCCCCc1ccccc1, NC(=O)[CH-]CCCCCc1ccccc1, 374.0

- formyl: CSCNC(=O)NCC=O, CSCNC(=O)N[CH-]C=O, 341.4
- nitro: CSCNC(=O)NC[N+](=O)[O-], CSCNC(=O)N[CH-][N+](=O)[O-], 342.4
- acetyl: CSCNC(=O)NCC(C)=O, CSCNC(=O)N[CH-]C(C)=O, 350.7
- cyano: CSCNC(=O)NCC#N, CSCNC(=O)N[CH-]C#N, 351.1
- methoxycarbonyl: COC(=O)CNC(=O)NCSC, COC(=O)[CH-]NC(=O)NCSC, 351.9
- carboxy: CSCNC(=O)NCC(=O)O, CSCNC(=O)N[CH-]C(=O)O, 352.9
- methylsulfonyl: CSCNC(=O)NCS(C)(=O)=O, CSCNC(=O)N[CH-]S(C)(=O)=O, 355.5
- carbamoyl: CSCNC(=O)NCC(N)=O, CSCNC(=O)N[CH-]C(N)=O, 357.5